Electron affinities of radicals, computed (gas phase, 298.15 K, ±1.9 kJ/mol)

| radical | anion | electron affinity (kJ/mol) |
| --- | --- | --- |
| COCN=CC=C[NH] | COCN=CC=C[NH-] | 211.1 |